**Conformers, computed (gas phase, atoms numbered as in the SMILES, hydrogens last, machine-learned potential, ±0.004 eV)**

C#Cc1ccc(C#C)c(C(C)=O)c1:

conformer	shape	ΔE (eV)
1	C6-C9-C10-C11 -24°	0.000
2	C6-C9-C10-C11 -160°	0.046

C#CCNS(=O)(=O)CC=O:

conformer	shape	ΔE (eV)
1	C2-C3-N4-S5 -80°; C3-N4-S5-O6 -168°; N4-S5-C8-C9 68°; S5-C8-C9-O10 -69°	0.000
2	C2-C3-N4-S5 167°; C3-N4-S5-O6 -47°; N4-S5-C8-C9 63°; S5-C8-C9-O10 -85°	0.047
3	C2-C3-N4-S5 -87°; C3-N4-S5-O6 -42°; N4-S5-C8-C9 -179°; S5-C8-C9-O10 136°	0.062
4	C2-C3-N4-S5 179°; C3-N4-S5-O6 -153°; N4-S5-C8-C9 60°; S5-C8-C9-O10 -132°	0.073
5	C2-C3-N4-S5 85°; C3-N4-S5-O6 140°; N4-S5-C8-C9 70°; S5-C8-C9-O10 -139°	0.092

COCNC(=O)c1cccc(Cl)c1:

conformer	shape	ΔE (eV)
1	C1-O2-C3-N4 -70°; O2-C3-N4-C5 102°; C3-N4-C5-O6 5°; N4-C5-C7-C8 -155°	0.000
2	C1-O2-C3-N4 71°; O2-C3-N4-C5 -102°; C3-N4-C5-O6 -3°; N4-C5-C7-C8 156°	0.000
3	C1-O2-C3-N4 71°; O2-C3-N4-C5 -103°; C3-N4-C5-O6 -5°; N4-C5-C7-C8 -26°	0.003
4	C1-O2-C3-N4 180°; O2-C3-N4-C5 178°; C3-N4-C5-O6 4°; N4-C5-C7-C8 157°	0.136
5	C1-O2-C3-N4 -179°; O2-C3-N4-C5 179°; C3-N4-C5-O6 4°; N4-C5-C7-C8 -23°	0.137

C=C(CO/C=C/Cl)Oc1ccccc1:

conformer	shape	ΔE (eV)
1	C1-C2-C3-O4 -113°; C2-C3-O4-C5 -177°; C3-O4-C5-C6 -1°; C1-C2-O8-C9 9°; C2-O8-C9-C10 80°	0.000
2	C1-C2-C3-O4 138°; C2-C3-O4-C5 -66°; C3-O4-C5-C6 -3°; C1-C2-O8-C9 -14°; C2-O8-C9-C10 -76°	0.002
3	C1-C2-C3-O4 -10°; C2-C3-O4-C5 179°; C3-O4-C5-C6 0°; C1-C2-O8-C9 111°; C2-O8-C9-C10 162°	0.037
4	C1-C2-C3-O4 8°; C2-C3-O4-C5 179°; C3-O4-C5-C6 0°; C1-C2-O8-C9 -115°; C2-O8-C9-C10 -158°	0.037
5	C1-C2-C3-O4 121°; C2-C3-O4-C5 174°; C3-O4-C5-C6 2°; C1-C2-O8-C9 136°; C2-O8-C9-C10 -46°	0.059